# Bonds broken and formed, computed (isolated molecules, 298.15 K, bond dissociation enthalpies in kJ/mol, from a machine-learned potential, ±1.9 kJ/mol)

CSc1ncns1 + Cl -> Clc1ncns1 + CS; broken C-S in CSc1ncns1 373, Cl-H in Cl 431; formed C-Cl in Clc1ncns1 393, S-H in CS 360; ΔH 804 - 753 = 51 kJ/mol